Geometry and vibrations (computed, gas phase, Å, at the energy minimum)

CCC[SiH2]P(C)C, C5H15PSi

Frequencies (harmonic, cm-1): 26, 62, 64, 124, 163, 183, 192, 199, 236, 254, 255, 355, 456, 531, 644, 670, 674, 720, 747, 796, 828, 853, 889, 913, 922, 952, 971, 1024, 1059, 1099, 1228, 1245, 1314, 1330, 1337, 1376, 1415, 1455, 1468, 1476, 1480, 1484, 1499, 1506, 1513, 2193, 2219, 3014, 3023, 3028, 3030, 3033, 3051, 3072, 3109, 3109, 3112, 3112, 3121, 3124
Zero-point energy: 117.7 kcal/mol
Entropy at 298.15 K (vibrations below 60 cm^-1 counted as 60): 445.9 J/(mol K)
Rotational constants (GHz): 3.178, 0.796, 0.740

22
CCC[SiH2]P(C)C
C 1.468 1.762 -1.038
P 1.516 0.916 0.608
H -0.949 0.174 2.240
H -1.094 -0.362 -1.373
H -1.394 1.891 0.618
H -2.298 -3.214 -1.034
C -1.304 -0.699 -0.352
H 1.555 2.091 2.746
H -0.906 -2.412 0.894
H 2.461 2.148 -1.267
H -0.774 -4.097 -0.938
C -0.692 -2.083 -0.126
C -1.215 -3.117 -1.114
Si -0.689 0.603 0.846
H 2.689 2.803 1.602
H -2.393 -0.757 -0.273
H 0.396 -2.020 -0.202
C 1.685 2.395 1.708
H 1.207 1.041 -1.812
H 0.754 2.587 -1.066
H -0.984 -2.823 -2.138
H 0.960 3.174 1.473

ClC[C@H]1N[C@H]1Cc1ccccc1, C10H12ClN

Frequencies (harmonic, cm-1): 26, 41, 49, 87, 180, 225, 271, 304, 368, 411, 436, 476, 517, 605, 628, 712, 756, 762, 794, 824, 862, 863, 914, 934, 950, 969, 990, 1006, 1017, 1019, 1026, 1051, 1100, 1134, 1154, 1172, 1186, 1199, 1232, 1253, 1267, 1277, 1299, 1324, 1340, 1366, 1425, 1477, 1488, 1488, 1506, 1533, 1632, 1654, 3054, 3101, 3106, 3137, 3152, 3169, 3175, 3179, 3188, 3196, 3207, 3529
Zero-point energy: 125.5 kcal/mol
Entropy at 298.15 K (vibrations below 60 cm^-1 counted as 60): 441.8 J/(mol K)
Rotational constants (GHz): 2.144, 0.346, 0.317

24
ClC[C@H]1N[C@H]1Cc1ccccc1
H -2.561 -0.745 -0.973
C 2.352 -1.569 1.931
H 0.261 1.681 0.879
H 2.000 -3.185 -1.022
H -1.712 0.071 1.012
C 0.101 0.911 0.123
H 2.832 -1.670 2.894
C -1.360 0.539 0.100
C 1.584 -0.442 1.654
H 0.381 1.335 -0.842
C -2.049 2.455 -1.526
H 0.632 -1.182 -1.503
C 1.884 -2.419 -0.269
H 3.105 -3.434 1.180
C 0.962 -0.289 0.417
C -2.385 1.279 -0.665
Cl -1.950 3.939 -0.530
H -2.814 2.631 -2.276
H 1.471 0.330 2.405
N -1.885 -0.014 -1.160
C 2.504 -2.561 0.969
H -1.091 2.325 -2.017
H -3.380 1.305 -0.237
C 1.119 -1.292 -0.543

ClC[C@H]1N[C@@H]1Cc1ccccc1, C10H12ClN

Frequencies (harmonic, cm-1): 31, 54, 78, 88, 143, 227, 267, 339, 352, 412, 421, 470, 504, 629, 639, 717, 750, 768, 793, 806, 864, 868, 915, 933, 947, 986, 992, 1008, 1019, 1035, 1051, 1077, 1107, 1136, 1165, 1174, 1177, 1200, 1228, 1237, 1274, 1276, 1307, 1336, 1346, 1364, 1388, 1487, 1491, 1494, 1504, 1534, 1632, 1654, 3039, 3084, 3096, 3138, 3153, 3167, 3168, 3173, 3187, 3197, 3209, 3485
Zero-point energy: 125.5 kcal/mol
Entropy at 298.15 K (vibrations below 60 cm^-1 counted as 60): 440.6 J/(mol K)
Rotational constants (GHz): 1.593, 0.419, 0.379

24
ClC[C@H]1N[C@@H]1Cc1ccccc1
Cl 3.534 -0.457 2.216
N 0.160 1.574 1.446
H -3.209 -2.554 -1.304
C 1.174 1.402 0.395
C -1.083 -2.255 -1.244
C -0.053 -1.324 -1.181
C -0.328 0.044 -1.131
H 1.966 2.141 0.458
H 2.375 1.506 2.819
H 0.687 -0.547 1.268
H -0.737 1.241 1.104
H -0.852 -3.310 -1.285
H 1.660 0.049 3.536
C -2.408 -1.831 -1.254
C 0.784 1.051 -1.027
C 2.066 0.483 2.627
C 1.090 0.432 1.498
C -2.695 -0.472 -1.205
C -1.660 0.457 -1.146
H 1.673 0.674 -1.536
H 0.488 1.970 -1.537
H -3.722 -0.134 -1.218
H -1.888 1.516 -1.124
H 0.977 -1.657 -1.173

C#C/C=C/C=C/C=C\C=C, C10H10

Frequencies (harmonic, cm-1): 58, 63, 88, 131, 144, 225, 228, 236, 318, 386, 399, 461, 476, 571, 612, 656, 664, 689, 808, 838, 890, 925, 926, 945, 979, 1013, 1017, 1024, 1081, 1171, 1194, 1237, 1270, 1312, 1318, 1329, 1349, 1406, 1479, 1598, 1647, 1656, 1675, 2150, 3145, 3148, 3150, 3162, 3165, 3169, 3169, 3182, 3246, 3462
Zero-point energy: 101.0 kcal/mol
Entropy at 298.15 K (vibrations below 60 cm^-1 counted as 60): 432.2 J/(mol K)
Rotational constants (GHz): 5.786, 0.355, 0.335

20
C#C/C=C/C=C/C=C\C=C
H -3.207 0.274 -2.151
C -0.062 0.146 0.369
H -0.967 1.016 2.115
H 0.885 0.935 3.584
C -2.388 -0.964 -5.054
H 0.841 -0.278 -0.055
H -2.073 0.648 -0.002
H 3.192 0.409 4.164
C -2.333 -0.591 -3.905
H 2.517 -0.356 1.278
H 4.311 -0.367 2.913
C -1.161 0.225 -0.412
C 2.336 0.036 2.270
C -0.040 0.600 1.738
H -2.427 -1.289 -6.063
C -2.295 -0.147 -2.557
H -0.287 -0.649 -2.193
C -1.195 -0.226 -1.780
C 1.018 0.554 2.578
C 3.336 0.024 3.163

CC(=O)CCCc1ccc(C(F)(F)F)cc1, C12H13F3O

Frequencies (harmonic, cm-1): 7, 16, 40, 45, 58, 116, 127, 136, 195, 235, 260, 303, 348, 354, 408, 414, 418, 454, 472, 525, 584, 586, 605, 634, 646, 729, 747, 772, 800, 820, 851, 860, 899, 938, 966, 978, 994, 1023, 1038, 1061, 1091, 1103, 1128, 1174, 1175, 1204, 1205, 1208, 1216, 1237, 1300, 1335, 1344, 1359, 1367, 1385, 1392, 1414, 1448, 1457, 1474, 1483, 1486, 1505, 1560, 1628, 1668, 1772, 3028, 3041, 3044, 3054, 3067, 3097, 3111, 3118, 3162, 3176, 3176, 3207, 3210
Zero-point energy: 143.1 kcal/mol
Entropy at 298.15 K (vibrations below 60 cm^-1 counted as 60): 527.2 J/(mol K)
Rotational constants (GHz): 1.046, 0.247, 0.225

29
CC(=O)CCCc1ccc(C(F)(F)F)cc1
F -0.059 0.866 -4.972
H 1.209 -2.475 1.066
C 0.050 -1.405 -1.500
H 0.046 2.276 3.719
H 0.276 -2.443 2.555
C -0.094 1.559 -3.828
H 0.799 -0.956 -3.461
F 1.079 2.206 -3.734
C -1.252 0.315 -0.453
C -0.333 0.673 -2.643
C 0.661 1.766 2.984
F -1.041 2.495 -3.958
H 1.318 0.014 1.051
H -1.617 -1.411 1.462
C 0.473 -1.900 1.631
C -0.831 -1.815 0.826
C 0.220 0.332 2.844
H 2.034 -0.674 2.483
H 1.711 1.812 3.276
O -0.764 -0.093 3.410
C -0.691 -0.960 -0.403
C 0.231 -0.599 -2.615
H -1.129 -2.824 0.538
C -1.077 1.133 -1.564
H 0.575 2.266 2.018
C 1.081 -0.545 1.961
H 0.484 -2.397 -1.484
H -1.523 2.116 -1.595
H -1.837 0.669 0.386

CN(C)C[C@](N)(Cl)C#N, C5H10ClN3

Frequencies (harmonic, cm-1): 52, 86, 117, 166, 212, 238, 249, 278, 338, 370, 379, 437, 457, 466, 512, 577, 622, 832, 856, 887, 988, 1018, 1071, 1082, 1126, 1188, 1217, 1277, 1313, 1324, 1359, 1408, 1447, 1467, 1494, 1500, 1506, 1515, 1521, 1634, 2296, 2964, 2966, 3040, 3085, 3093, 3096, 3132, 3151, 3503, 3616
Zero-point energy: 98.0 kcal/mol
Entropy at 298.15 K (vibrations below 60 cm^-1 counted as 60): 418.4 J/(mol K)
Rotational constants (GHz): 2.001, 0.966, 0.800

19
CN(C)C[C@](N)(Cl)C#N
H -0.980 -2.444 1.049
C -0.197 2.725 -0.875
N 0.083 -0.809 0.313
C 1.381 -1.432 0.533
H -1.328 1.044 -2.555
H 2.111 -1.022 -0.158
Cl 1.500 1.022 -1.966
C 0.138 0.639 0.393
H 1.298 -2.502 0.353
H 1.740 -1.281 1.561
H -1.890 -0.931 0.996
H -0.679 1.014 1.010
H -0.677 -1.194 2.268
N -1.191 0.706 -1.614
H 1.077 1.001 0.817
C -0.057 1.269 -0.994
N -0.318 3.867 -0.741
C -0.917 -1.369 1.210
H -1.093 -0.302 -1.598